Bonds broken and formed, computed (gas phase, 298.15 K, bond dissociation enthalpies in kJ/mol, ±2 kJ/mol)

CCCNc1cccc(C(F)(F)F)c1 + O (water) -> CCCO (1-propanol) + Nc1cccc(C(F)(F)F)c1
Broken: C-N in CCCNc1cccc(C(F)(F)F)c1 313.7, O-H in O (water) 496.4
Formed: C-O in CCCO (1-propanol) 393.4, N-H in Nc1cccc(C(F)(F)F)c1 386.5
ΔH = 810.1 - 779.9 = 30.2 kJ/mol

CN1CCC(C=O)CC1=O + OO (hydrogen peroxide) -> CN1CCC(O)CC1=O + O=CO (formic acid)
Broken: C-C in CN1CCC(C=O)CC1=O 342.9, O-O in OO (hydrogen peroxide) 209.5
Formed: C-O in CN1CCC(O)CC1=O 401.3, C-O in O=CO (formic acid) 456.8
ΔH = 552.4 - 858.1 = -305.7 kJ/mol

CC(=O)Nc1cc(CN)[nH]n1 + C (methane) -> CC(C)=O (acetone) + NCc1cc(N)n[nH]1
Broken: C-N in CC(=O)Nc1cc(CN)[nH]n1 352.1, C-H in C (methane) 438.0
Formed: C-C in CC(C)=O (acetone) 352.2, N-H in NCc1cc(N)n[nH]1 375.2
ΔH = 790.1 - 727.4 = 62.7 kJ/mol